## Conformers (calculated, isolated molecules, atoms numbered as in the SMILES, hydrogens last, ±0.4 kJ/mol)

### CO[C@@]1([Si](C)(C)C)C[C@@H]2CC[C@H]2[C@H]1N(C)C

| conformer | shape | ΔE (kJ/mol) |
| --- | --- | --- |
| 1 | C1-O2-C3-Si4 -167°; O2-C3-Si4-C5 64°; C12-C13-N14-C15 -60° | 0.0 |
| 2 | C1-O2-C3-Si4 46°; O2-C3-Si4-C5 -70°; C12-C13-N14-C15 47° | 12.2 |
| 3 | C1-O2-C3-Si4 -43°; O2-C3-Si4-C5 73°; C12-C13-N14-C15 -179° | 15.1 |
| 4 | C1-O2-C3-Si4 -47°; O2-C3-Si4-C5 -171°; C12-C13-N14-C15 47° | 20.0 |

### CO[C@@]1([Si](C)(C)C)C[C@H]2CC[C@@H]2[C@H]1N(C)C

| conformer | shape | ΔE (kJ/mol) |
| --- | --- | --- |
| 1 | C1-O2-C3-Si4 -167°; O2-C3-Si4-C5 -65°; C12-C13-N14-C15 -55° | 0.0 |
| 2 | C1-O2-C3-Si4 41°; O2-C3-Si4-C5 51°; C12-C13-N14-C15 -89° | 6.3 |
| 3 | C1-O2-C3-Si4 -55°; O2-C3-Si4-C5 -45°; C12-C13-N14-C15 -91° | 11.2 |

### CO[C@@]1([Si](C)(C)C)C[C@@H]2CCCC[C@@H]21

| conformer | shape | ΔE (kJ/mol) |
| --- | --- | --- |
| 1 | C1-O2-C3-Si4 69°; O2-C3-Si4-C5 144° | 0.0 |
| 2 | C1-O2-C3-Si4 174°; O2-C3-Si4-C5 -71° | 7.1 |
| 3 | C1-O2-C3-Si4 64°; O2-C3-Si4-C5 41° | 7.8 |
| 4 | C1-O2-C3-Si4 -175°; O2-C3-Si4-C5 52° | 8.8 |
| 5 | C1-O2-C3-Si4 85°; O2-C3-Si4-C5 -70° | 11.4 |

### CO[C@@]1([Si](C)(C)C)C[C@@H]2CCCC[C@H]21

| conformer | shape | ΔE (kJ/mol) |
| --- | --- | --- |
| 1 | C1-O2-C3-Si4 57°; O2-C3-Si4-C5 41°; C8 on C9 equatorial; C3 on C14 equatorial | 0.0 |
| 2 | C1-O2-C3-Si4 -174°; O2-C3-Si4-C5 177°; C8 on C9 equatorial; C3 on C14 equatorial | 9.2 |
| 3 | C1-O2-C3-Si4 -61°; O2-C3-Si4-C5 -160° | 15.9 |

### CO[C@@]1([Si](C)(C)C)C[C@H]2CCCC[C@@H]21

| conformer | shape | ΔE (kJ/mol) |
| --- | --- | --- |
| 1 | C1-O2-C3-Si4 89°; O2-C3-Si4-C5 170°; C8 on C9 equatorial; C3 on C14 equatorial | 0.0 |
| 2 | C1-O2-C3-Si4 -97°; O2-C3-Si4-C5 179°; C8 on C9 equatorial; C3 on C14 equatorial | 3.0 |
| 3 | C1-O2-C3-Si4 170°; O2-C3-Si4-C5 -59° | 16.0 |
| 4 | C1-O2-C3-Si4 80°; O2-C3-Si4-C5 169° | 17.3 |
| 5 | C1-O2-C3-Si4 -94°; O2-C3-Si4-C5 -54° | 21.8 |

### CO[C@@]1([Si](C)(C)C)C[C@H]2CCCC[C@H]21

| conformer | shape | ΔE (kJ/mol) |
| --- | --- | --- |
| 1 | C1-O2-C3-Si4 63°; O2-C3-Si4-C5 43° | 0.0 |
| 2 | C1-O2-C3-Si4 -101°; O2-C3-Si4-C5 60° | 2.2 |
| 3 | C1-O2-C3-Si4 -60°; O2-C3-Si4-C5 -43° | 8.2 |
| 4 | C1-O2-C3-Si4 51°; O2-C3-Si4-C5 165° | 12.9 |
| 5 | C1-O2-C3-Si4 -91°; O2-C3-Si4-C5 -58° | 13.1 |